# Calculated geometry (gas phase, Å, at the energy minimum)

## COC[C@H]1CC[C@H](c2ccccc2)C1=O, C13H16O2

Rotational constants (GHz): 1.452, 0.314, 0.279

31
C13H16O2
H 0.294 -0.358 -3.256
H 1.881 -1.603 0.948
C 0.636 -1.392 2.660
C -0.090 -2.266 0.339
H 1.296 -0.649 3.122
C 0.592 0.037 0.609
C -0.150 0.993 -1.644
O 1.068 1.044 1.067
H -0.717 -1.827 4.854
C 0.182 0.675 -2.960
H 0.615 1.410 -4.926
H -0.336 -0.096 4.711
H 0.353 3.788 -4.293
H -0.558 2.598 -0.281
C 0.362 1.676 -3.910
C -0.306 2.338 -1.300
H -1.996 -0.668 4.431
H 0.879 -2.378 3.073
H 0.700 -1.675 -1.581
O -0.713 -1.072 2.925
H 0.295 -3.278 0.231
C -0.348 -0.066 -0.596
C 0.834 -1.368 1.162
H -1.051 -1.882 -1.603
C -0.215 -1.534 -1.001
C -0.945 -0.909 4.305
H -1.064 -2.320 0.825
H -0.244 4.373 -1.960
C 0.212 3.010 -3.556
H -1.343 0.062 -0.148
C -0.124 3.337 -2.245

## COC[C@H]1CC[C@H](c2ccco2)C1=O, C11H14O3

Rotational constants (GHz): 1.731, 0.359, 0.338

28
C11H14O3
H 0.760 1.146 -0.881
H 1.009 0.865 4.246
H -1.601 -1.197 1.041
O 1.187 -1.127 0.774
C 0.202 0.214 -1.013
O -0.128 1.331 2.581
H -1.758 0.169 3.088
C -1.774 0.805 0.243
C -1.289 0.531 -1.185
H -1.453 1.797 0.562
O 0.265 -1.753 -2.408
C 1.012 -2.307 -3.402
H -1.458 1.365 -1.863
H -1.794 -0.345 -1.594
C 0.317 1.630 3.884
H -0.201 -0.688 2.994
C 0.842 -0.555 -2.100
C 0.260 -0.489 0.351
H -0.523 1.704 4.582
H -2.857 0.751 0.335
C -0.812 0.098 2.537
H 2.787 -1.686 -4.484
H 0.681 -3.264 -3.758
H 2.579 0.509 -2.845
C 2.043 -1.496 -3.732
C -1.056 -0.248 1.087
H 0.829 2.587 3.840
C 1.932 -0.349 -2.879

## COC[C@H]1CCCC1=O, C7H12O2

Rotational constants (GHz): 2.655, 1.166, 0.968

21
C7H12O2
H -2.276 1.501 -1.838
H -1.544 -0.899 0.882
H 2.528 -2.317 -0.811
H 3.040 -1.829 0.822
C -0.544 1.013 1.024
C 2.736 -1.461 -0.163
H -0.544 1.801 -1.684
H 0.468 1.373 0.841
H -2.561 1.674 0.603
C -1.550 1.864 0.237
H -0.723 1.030 2.097
C -0.694 -0.384 0.422
C -1.099 -0.125 -1.031
H 3.545 -0.875 -0.589
H -1.360 2.931 0.328
H 0.729 -1.553 1.549
H 0.305 -2.214 -0.047
O -1.163 -0.970 -1.889
O 1.611 -0.618 -0.064
C -1.413 1.350 -1.195
C 0.510 -1.292 0.507

## COc1ccc([C@H]2CC[C@H](C(C)C)C2=O)cc1, C15H20O2

Rotational constants (GHz): 1.504, 0.191, 0.179

37
C15H20O2
H 2.636 -0.556 0.038
H -3.603 0.838 -5.002
C 4.294 -0.852 2.148
H 2.129 -0.716 3.844
C -3.074 1.313 -2.411
H -5.101 1.787 -4.895
H -1.383 -1.526 -1.735
H 5.018 -0.445 2.854
H -3.020 3.093 -1.230
C 2.097 -0.473 0.991
H -2.923 -0.608 -3.378
C 3.073 0.053 2.042
C -1.285 0.245 -0.527
H 4.789 -0.963 1.183
C -1.768 1.554 -0.401
O 1.056 1.694 0.660
O -3.943 1.921 -3.264
C -4.419 1.147 -4.346
H -1.438 2.164 0.427
H -0.826 -0.250 1.488
C -2.647 2.083 -1.327
H 4.013 -1.846 2.499
C 1.391 -1.807 1.246
C -0.340 -0.309 0.504
H 1.530 0.871 3.340
H -0.589 -2.487 0.566
H 1.067 -1.873 2.286
C -2.610 0.013 -2.553
H 0.483 -1.898 -0.704
H 3.112 0.718 4.095
H 3.393 1.036 1.690
H 2.024 -2.667 1.038
C 0.166 -1.740 0.329
C -1.721 -0.508 -1.609
C 2.416 0.240 3.406
C 0.954 0.493 0.700
H -4.953 0.262 -3.993

## COc1ccc([C@H]2CC[C@@H](C(N)=O)C2=O)cc1, C13H15NO3

Rotational constants (GHz): 1.119, 0.228, 0.217

32
C13H15NO3
H 1.706 1.253 -1.029
C 2.072 1.920 1.635
H -4.639 -3.521 -2.558
C -0.866 0.167 -0.691
N 0.397 3.616 2.069
C -1.363 -2.566 -0.768
H -0.159 4.403 1.788
H 3.851 0.838 1.099
C 1.303 -0.178 0.538
H 2.470 2.064 2.640
C -0.210 -2.068 -0.158
H -0.009 2.928 2.682
H 1.846 -1.007 1.004
H 3.582 2.288 0.117
C -2.268 -1.680 -1.339
O 0.116 0.744 2.465
C 2.271 0.599 -0.364
O -3.422 -2.046 -1.957
H -2.917 -3.956 -2.589
C 1.393 3.235 1.230
C 1.026 0.806 1.674
H 0.488 -2.766 0.288
H -0.687 1.235 -0.666
C 3.094 1.451 0.608
H -2.731 0.367 -1.744
H 2.879 -0.060 -0.980
H -3.788 -3.871 -1.038
C -3.695 -3.431 -2.032
C 0.060 -0.709 -0.112
C -2.014 -0.306 -1.297
H -1.535 -3.631 -0.783
O 1.747 3.882 0.266

## COc1ccc([C@H]2CC[C@H](CC#N)C2=O)cc1, C14H15NO2

Rotational constants (GHz): 1.694, 0.177, 0.175

32
C14H15NO2
H -1.683 2.234 2.304
C -0.264 -0.356 -1.846
C -0.582 -2.716 -1.553
C -1.133 -1.517 -2.320
C -0.197 -2.110 -0.199
C 1.639 0.719 1.092
C -2.062 -2.678 -4.287
H -1.682 0.533 0.518
H 2.061 2.805 4.593
H 0.308 -3.099 -2.059
C 0.458 -0.769 -0.560
C 1.646 1.681 2.103
H 1.229 4.355 4.846
C 0.441 2.221 2.539
N -2.773 -3.532 -4.604
H 1.492 -0.958 -0.870
H -1.297 -3.532 -1.473
C -1.166 -1.613 -3.839
H 2.583 0.308 0.756
H -2.143 -1.303 -1.953
H 0.462 -2.748 0.386
H -0.165 -1.815 -4.224
C 0.459 0.283 0.510
C -0.743 0.842 0.960
H 2.172 4.090 3.364
C 1.524 3.620 4.105
O 0.324 3.160 3.514
H -1.095 -1.927 0.394
H -1.491 -0.664 -4.262
H 2.586 1.994 2.529
O -0.151 0.697 -2.420
C -0.758 1.797 1.959